**Reaction energies (computed, gas phase, 298.15 K, from a machine-learned potential, ±0.03 eV)**

| reaction | reaction enthalpy (eV) | Gibbs energy of reaction (eV) |
| --- | --- | --- |
| CP(C)CNC(=O)C(N)C(F)(F)F + methane (C) ⇌ CC(F)(F)F + CP(C)CNC(=O)CN | -0.041 | -0.149 |
| CP(C)CNC(=O)C(N)C(F)(F)F + water (O) ⇌ CP(C)CN + NC(C(=O)O)C(F)(F)F | 0.446 | 0.335 |
| CP(C)CNC(=O)C(N)C(F)(F)F + methane (C) ⇌ CC(N)C(=O)NCP(C)C + fluoroform (FC(F)F) | 0.176 | 0.075 |
| CP(C)CNC(=O)C(N)C(F)(F)F + chlorine (ClCl) ⇌ CP(CCl)CNC(=O)C(N)C(F)(F)F + hydrogen chloride (Cl) | -1.084 | -1.064 |
| CP(C)CNC(=O)CN + water (O) ⇌ CP(C)CN + glycine (NCC(=O)O) | 0.382 | 0.286 |
| CP(C)CNC(=O)CN + chlorine (ClCl) ⇌ CP(C)CNC(=O)C(N)Cl + hydrogen chloride (Cl) | -1.364 | -1.336 |
| CP(C)CNC(=O)CN + chlorine (ClCl) ⇌ CP(C)C(Cl)NC(=O)CN + hydrogen chloride (Cl) | -1.307 | -1.294 |
| CP(C)CNC(=O)CN + methane (C) ⇌ CC(=O)NCP(C)C + methylamine (CN) | 0.286 | 0.163 |
| CS(=O)(=O)C(N)C(=O)NCBr + methane (C) ⇌ CC(=O)NCBr + CS(=O)(=O)CN | 0.285 | 0.094 |
| CS(=O)(=O)C(N)C(=O)NCBr + hydrogen chloride (Cl) ⇌ CS(=O)(=O)C(N)C(=O)NCCl + hydrogen bromide (Br) | 0.152 | 0.126 |
| CS(=O)(=O)C(N)C(=O)NCBr + methane (C) ⇌ CC(N)S(C)(=O)=O + O=CNCBr | 0.449 | 0.300 |
| CS(=O)(=O)C(N)C(=O)NCBr + water (O) ⇌ CS(=O)(=O)C(N)C(=O)O + NCBr | 0.314 | 0.229 |
| CS(=O)(=O)C(N)C(=O)NCC#N + methane (C) ⇌ hydrogen cyanide (C#N) + CCNC(=O)C(N)S(C)(=O)=O | 0.217 | 0.178 |
| CS(=O)(=O)C(N)C(=O)NCC#N + chlorine (ClCl) ⇌ N#CCNC(=O)C(N)S(=O)(=O)CCl + hydrogen chloride (Cl) | -0.937 | -0.918 |
| CS(=O)(=O)C(N)C(=O)NCC#N + methane (C) ⇌ CC(=O)NCC#N + CS(=O)(=O)CN | 0.269 | 0.083 |
| CS(=O)(=O)C(N)C(=O)NCC#N + chlorine (ClCl) ⇌ CS(=O)(=O)C(N)(Cl)C(=O)NCC#N + hydrogen chloride (Cl) | -1.055 | -1.043 |